## Electron affinities of radicals (calculated, isolated molecules, 298.15 K, machine-learned potential, ±3 kJ/mol)

radical,anion,electron affinity (kJ/mol)
C=C(COC=Cc1ccc(C)cc1)C([O])=O,C=C(COC=Cc1ccc(C)cc1)C(=O)[O-],371